Calculated bonds broken and formed (isolated molecules, 298.15 K, bond dissociation enthalpies in kJ/mol, machine-learned potential, ±2 kJ/mol)

CC1CC(Br)C(=O)O1 + Br (hydrogen bromide) → BrBr (bromine) + CC1CCC(=O)O1; broken Br-C in CC1CC(Br)C(=O)O1 263.1, Br-H in Br (hydrogen bromide) 364.7; formed Br-Br in BrBr (bromine) 192.5, C-H in CC1CCC(=O)O1 399.2; ΔH 627.8 - 591.7 = 36.1 kJ/mol